**Heats of reaction, computed (gas phase, 298.15 K, ±0.7 kcal/mol)**

{"reaction": "CC(C)(C)c1ncccc1C#N + O[N+](=O)[O-] (nitric acid) = CC(C)(C)c1nc([N+](=O)[O-])ccc1C#N + O (water)", "type": "nitration of the aromatic ring with nitric acid", "delta_h_kcal_per_mol": -27.5}
{"reaction": "CC(C)(C)c1ncccc1C#N + ClCl (chlorine) = CC(C)(CCl)c1ncccc1C#N + Cl (hydrogen chloride)", "type": "chlorination of a saturated carbon", "delta_h_kcal_per_mol": -28.4}
{"reaction": "CC(C)(C)c1ncccc1C#N + ClCl (chlorine) = CC(C)(C)c1nc(Cl)ccc1C#N + Cl (hydrogen chloride)", "type": "chlorination of the aromatic ring", "delta_h_kcal_per_mol": -30.6}
{"reaction": "CC(C)(C)c1ncccc1C#N + ClCl (chlorine) = CC(C)(C)c1ncc(Cl)cc1C#N + Cl (hydrogen chloride)", "type": "chlorination of the aromatic ring", "delta_h_kcal_per_mol": -27.4}
{"reaction": "CC(C)(C)c1ncccc1C#N + O (water) = CC(C)(C)c1ncccc1C(N)=O", "type": "addition of water to the C≡N bond", "delta_h_kcal_per_mol": -14.2}
{"reaction": "CC(C)(C)c1ncccc1C#N + C (methane) = C#N (hydrogen cyanide) + Cc1cccnc1C(C)(C)C", "type": "exchange of groups with methane", "delta_h_kcal_per_mol": 11.6}
{"reaction": "CC(C)(C)c1ncccc1C#N + C (methane) = CC (ethane) + CC(C)c1ncccc1C#N", "type": "exchange of groups with methane", "delta_h_kcal_per_mol": 2.2}
{"reaction": "CC(C)(C)c1ncccc1C#N + O[N+](=O)[O-] (nitric acid) = CC(C)(C)c1ncc([N+](=O)[O-])cc1C#N + O (water)", "type": "nitration of the aromatic ring with nitric acid", "delta_h_kcal_per_mol": -26.4}
{"reaction": "CC(C)(C)c1ncccc1O + O[N+](=O)[O-] (nitric acid) = CC(C)(C)c1nccc([N+](=O)[O-])c1O + O (water)", "type": "nitration of the aromatic ring with nitric acid", "delta_h_kcal_per_mol": -31.9}
{"reaction": "CC(C)(C)c1ncccc1O + C (methane) = CC (ethane) + CC(C)c1ncccc1O", "type": "exchange of groups with methane", "delta_h_kcal_per_mol": 2.4}
{"reaction": "CC(C)(C)c1ncccc1O + O[N+](=O)[O-] (nitric acid) = CC(C)(C)c1nc([N+](=O)[O-])ccc1O + O (water)", "type": "nitration of the aromatic ring with nitric acid", "delta_h_kcal_per_mol": -30.3}
{"reaction": "CC(C)(C)c1ncccc1O + ClCl (chlorine) = CC(C)(CCl)c1ncccc1O + Cl (hydrogen chloride)", "type": "chlorination of a saturated carbon", "delta_h_kcal_per_mol": -29.2}
{"reaction": "CC(C)(C)c1ncccc1O + ClCl (chlorine) = CC(C)(C)c1ncc(Cl)cc1O + Cl (hydrogen chloride)", "type": "chlorination of the aromatic ring", "delta_h_kcal_per_mol": -28.6}
{"reaction": "CC(C)(C)c1ncccc1O + ClCl (chlorine) = CC(C)(C)c1nccc(Cl)c1O + Cl (hydrogen chloride)", "type": "chlorination of the aromatic ring", "delta_h_kcal_per_mol": -30.9}
{"reaction": "CC(C)(C)c1ncccc1O + C (methane) = CC(C)C (isobutane) + Cc1ncccc1O", "type": "exchange of groups with methane", "delta_h_kcal_per_mol": 1.2}